Heats of reaction (computed, isolated molecules, 298.15 K, ±0.6 kcal/mol):

reaction,type,heat of reaction (kcal/mol)
CC(=O)CN1C=CC(Cl)C1 + Cl → CC(=O)CN1C=CCC1 + ClCl,reverse of the chlorination of a saturated carbon,31.5
CC=O + CCN1C=CCC1 → CC(=O)CN1C=CCC1 + C,reverse of the exchange of groups with methane,-8.0
CC(=O)CN1CCC(Br)C1 → CC(=O)CN1C=CCC1 + Br,reverse of the addition of hydrogen bromide to the C=C bond,12.6
COC(C)(O)CN1C=CCC1 → CC(=O)CN1C=CCC1 + CO,reverse of the addition of methanol to the carbonyl group,12.3
CC(CS)CC1(Cl)CC1 + Cl → CC(CS)CC1CC1 + ClCl,reverse of the chlorination of a saturated carbon,30.0
CCCCC(C)CS → CC(CS)CC1CC1 + [H][H],reverse of the opening of the three-membered ring with hydrogen,35.4
CC(C)CC(C)CS → CC(CS)CC1CC1 + [H][H],reverse of the opening of the three-membered ring with hydrogen,37.0
CC(C)CC1CC1 + CS → CC(CS)CC1CC1 + C,reverse of the exchange of groups with methane,-4.1